Conformers, computed (isolated molecules, atoms numbered as in the SMILES, hydrogens last, from a machine-learned potential, ±0.1 kcal/mol)

COC(=O)[C@]12CS[C@H]1c1ncncc12:

{"conformer": "1", "shape": "C1-O2-C3-O4 0°; O2-C3-C5-C6 -60°", "relative_energy_kcal_per_mol": 0.00}
{"conformer": "2", "shape": "C1-O2-C3-O4 0°; O2-C3-C5-C6 -54°", "relative_energy_kcal_per_mol": 0.02}
{"conformer": "3", "shape": "C1-O2-C3-O4 1°; O2-C3-C5-C6 94°", "relative_energy_kcal_per_mol": 0.48}

CC(C)(C)c1cc(C(C)(C)C)[nH]n1:

{"conformer": "1", "shape": "C1-C2-C5-C6 180°; C6-C7-C8-C9 0°", "relative_energy_kcal_per_mol": 0.00}
{"conformer": "2", "shape": "C1-C2-C5-C6 0°; C6-C7-C8-C9 0°", "relative_energy_kcal_per_mol": 0.05}

C[SiH2]Cc1ccc(C(F)(F)F)cc1:

{"conformer": "1", "shape": "C1-Si2-C3-C4 58°; Si2-C3-C4-C5 -93°; C6-C7-C8-F9 -152°", "relative_energy_kcal_per_mol": 0.00}
{"conformer": "2", "shape": "C1-Si2-C3-C4 -180°; Si2-C3-C4-C5 -89°; C6-C7-C8-F9 -31°", "relative_energy_kcal_per_mol": 0.46}

O=C[C@H]1C[C@H]2CCC[C@@H]1C2:

{"conformer": "1", "shape": "O1-C2-C3-C4 1°; C4 on C5 axial; C3 on C9 axial", "relative_energy_kcal_per_mol": 0.00}
{"conformer": "2", "shape": "O1-C2-C3-C4 -158°; C4 on C5 axial; C3 on C9 axial", "relative_energy_kcal_per_mol": 0.94}
{"conformer": "3", "shape": "O1-C2-C3-C4 3°", "relative_energy_kcal_per_mol": 5.99}
{"conformer": "4", "shape": "O1-C2-C3-C4 -138°", "relative_energy_kcal_per_mol": 7.21}

O=C[C@H]1C[C@@H]2CCC[C@H]1C2:

{"conformer": "1", "shape": "O1-C2-C3-C4 -6°; C4 on C5 axial; C3 on C9 axial", "relative_energy_kcal_per_mol": 0.00}
{"conformer": "2", "shape": "O1-C2-C3-C4 122°; C4 on C5 axial; C3 on C9 axial", "relative_energy_kcal_per_mol": 1.08}
{"conformer": "3", "shape": "O1-C2-C3-C4 -7°", "relative_energy_kcal_per_mol": 6.05}

OCCc1nc(Cl)nc(OC(F)(F)F)n1:

{"conformer": "1", "shape": "H16-O1-C2-C3 -68°; O1-C2-C3-C4 68°; C2-C3-C4-N5 -13°; N8-C9-O10-C11 -180°; C9-O10-C11-F12 61°; hydrogen bond O1-H···N5 2.18 Å", "relative_energy_kcal_per_mol": 0.00}
{"conformer": "2", "shape": "H16-O1-C2-C3 71°; O1-C2-C3-C4 -68°; C2-C3-C4-N5 -171°; N8-C9-O10-C11 -180°; C9-O10-C11-F12 -62°; hydrogen bond O1-H···N15 2.23 Å", "relative_energy_kcal_per_mol": 0.05}
{"conformer": "3", "shape": "H16-O1-C2-C3 69°; O1-C2-C3-C4 -68°; C2-C3-C4-N5 -168°; N8-C9-O10-C11 0°; C9-O10-C11-F12 62°; hydrogen bond O1-H···N15 2.19 Å", "relative_energy_kcal_per_mol": 0.17}
{"conformer": "4", "shape": "H16-O1-C2-C3 173°; O1-C2-C3-C4 -61°; C2-C3-C4-N5 127°; N8-C9-O10-C11 -179°; C9-O10-C11-F12 179°", "relative_energy_kcal_per_mol": 1.49}
{"conformer": "5", "shape": "H16-O1-C2-C3 -173°; O1-C2-C3-C4 62°; C2-C3-C4-N5 53°; N8-C9-O10-C11 180°; C9-O10-C11-F12 180°", "relative_energy_kcal_per_mol": 1.59}